Calculated acidities (isolated molecules, 298.15 K, from a machine-learned potential, ±2 kJ/mol):

Nc1cccc(C(=O)CF)c1:

ion formed	atom	deprotonation enthalpy (kJ/mol)
[NH-]c1cccc(C(=O)CF)c1	N	1489.0
Nc1cccc(C(=O)[CH-]F)c1	C	1498.9

O=C(O)c1ccnc(C(=O)O)n1:

ion formed	atom	deprotonation enthalpy (kJ/mol)
O=C([O-])c1ccnc(C(=O)O)n1	O	1359.4
O=C(O)c1ccnc(C(=O)[O-])n1	O	1386.7